## Calculated proton affinities (gas phase, 298.15 K, machine-learned potential, ±0.02 eV)

### CS(=O)(=O)c1cocc1CO

ion formed: atom, proton affinity (eV)
- CS(=O)(=[OH+])c1cocc1CO: O, 8.819

### CC(=O)COCC(F)(F)F

- CC(=[OH+])COCC(F)(F)F: O, 8.613

### CN(C)N1CCC(F)C1

- CN(C)[NH+]1CCC(F)C1: N, 9.861
- C[NH+](C)N1CCC(F)C1: N, 9.811